**Conformers, calculated (gas phase, atoms numbered as in the SMILES, hydrogens last, from a machine-learned potential, ±0.1 kcal/mol)**

**O=C(O)[C@H]1CC[C@]23CCNC[C@]2(C(=O)c2nnns2)OCC[C@@H]3C1**

conformer: shape | ΔE (kcal/mol)
- 1: O1-C2-O3-H25 -1°; O1-C2-C4-C5 -18°; C11-C12-C13-O14 122°; C12-C13-C15-N16 148°; C2 on C4 equatorial; C8 on C7 axial; C12 on C7 equatorial; C22 on C23 axial; C6 on C7 axial; C23 on C7 equatorial; C13 on C12 axial; O20 on C12 equatorial; C6 on C7 axial; C8 on C7 equatorial; C11 on C12 equatorial; C13 on C12 axial; C24 on C23 equatorial | 0.00
- 2: O1-C2-O3-H25 1°; O1-C2-C4-C5 -101°; C11-C12-C13-O14 114°; C12-C13-C15-N16 149°; C2 on C4 equatorial; C8 on C7 axial; C12 on C7 equatorial; C22 on C23 axial; C6 on C7 axial; C23 on C7 equatorial; C13 on C12 axial; O20 on C12 equatorial; C6 on C7 axial; C8 on C7 equatorial; C11 on C12 equatorial; C13 on C12 axial; C24 on C23 equatorial | 0.74
- 3: O1-C2-O3-H25 1°; O1-C2-C4-C5 -85°; C11-C12-C13-O14 108°; C12-C13-C15-N16 17°; C2 on C4 equatorial; C8 on C7 axial; C12 on C7 equatorial; C22 on C23 axial; C6 on C7 axial; C23 on C7 equatorial; C13 on C12 axial; O20 on C12 equatorial; C6 on C7 axial; C8 on C7 equatorial; C11 on C12 equatorial; C13 on C12 axial; C24 on C23 equatorial | 1.61
- 4: O1-C2-O3-H25 1°; O1-C2-C4-C5 -100°; C11-C12-C13-O14 88°; C12-C13-C15-N16 171° | 3.75
- 5: O1-C2-O3-H25 1°; O1-C2-C4-C5 -100°; C11-C12-C13-O14 108°; C12-C13-C15-N16 154° | 4.41

**O=C(O)[C@H]1CC[C@]23CCNC[C@@]2(C(=O)c2nnns2)OCC[C@H]3C1**

- 1: O1-C2-O3-H25 1°; O1-C2-C4-C5 -111°; C11-C12-C13-O14 -110°; C12-C13-C15-N16 -16° | 0.00
- 2: O1-C2-O3-H25 0°; O1-C2-C4-C5 0°; C11-C12-C13-O14 -112°; C12-C13-C15-N16 -14° | 0.99
- 3: O1-C2-O3-H25 -1°; O1-C2-C4-C5 -24°; C11-C12-C13-O14 -119°; C12-C13-C15-N16 -149° | 2.60
- 4: O1-C2-O3-H25 -1°; O1-C2-C4-C5 -25°; C11-C12-C13-O14 -31°; C12-C13-C15-N16 26° | 3.29
- 5: O1-C2-O3-H25 0°; O1-C2-C4-C5 128°; C11-C12-C13-O14 -121°; C12-C13-C15-N16 -146° | 3.36

**O=C(O)[C@H]1CC[C@@]23CCNC[C@]2(C(=O)c2nnns2)OCC[C@H]3C1**

- 1: O1-C2-O3-H25 1°; O1-C2-C4-C5 -111°; C11-C12-C13-O14 40°; C12-C13-C15-N16 -31° | 0.00
- 2: O1-C2-O3-H25 0°; O1-C2-C4-C5 -167°; C11-C12-C13-O14 40°; C12-C13-C15-N16 -36° | 0.13
- 3: O1-C2-O3-H25 -1°; O1-C2-C4-C5 -167°; C11-C12-C13-O14 92°; C12-C13-C15-N16 43° | 1.87
- 4: O1-C2-O3-H25 1°; O1-C2-C4-C5 -117°; C11-C12-C13-O14 51°; C12-C13-C15-N16 -52° | 2.91
- 5: O1-C2-O3-H25 1°; O1-C2-C4-C5 137°; C11-C12-C13-O14 109°; C12-C13-C15-N16 39° | 3.05

**C=C[C@H](OC/C=C/[S@](C)=O)c1cccs1**

- 1: C1-C2-C3-O4 -124°; C2-C3-O4-C5 166°; C3-O4-C5-C6 -82°; O4-C5-C6-C7 -7°; C6-C7-S8-C9 118° | 0.00
- 2: C1-C2-C3-O4 130°; C2-C3-O4-C5 167°; C3-O4-C5-C6 178°; O4-C5-C6-C7 1°; C6-C7-S8-C9 118° | 0.22
- 3: C1-C2-C3-O4 -119°; C2-C3-O4-C5 81°; C3-O4-C5-C6 81°; O4-C5-C6-C7 7°; C6-C7-S8-C9 119° | 0.31
- 4: C1-C2-C3-O4 10°; C2-C3-O4-C5 80°; C3-O4-C5-C6 -168°; O4-C5-C6-C7 3°; C6-C7-S8-C9 118° | 0.68

**C=C[C@H](OC/C=C/[S@@](C)=O)c1cccs1**

- 1: C1-C2-C3-O4 133°; C2-C3-O4-C5 165°; C3-O4-C5-C6 175°; O4-C5-C6-C7 -5°; C6-C7-S8-C9 -118° | 0.00
- 2: C1-C2-C3-O4 -120°; C2-C3-O4-C5 67°; C3-O4-C5-C6 175°; O4-C5-C6-C7 -2°; C6-C7-S8-C9 -118° | 0.67
- 3: C1-C2-C3-O4 -126°; C2-C3-O4-C5 168°; C3-O4-C5-C6 172°; O4-C5-C6-C7 -3°; C6-C7-S8-C9 -118° | 1.03
- 4: C1-C2-C3-O4 10°; C2-C3-O4-C5 82°; C3-O4-C5-C6 87°; O4-C5-C6-C7 7°; C6-C7-S8-C9 -117° | 1.17

**C=C[C@H](OC/C=C\[S@](C)=O)c1cccs1**

- 1: C1-C2-C3-O4 -2°; C2-C3-O4-C5 159°; C3-O4-C5-C6 84°; O4-C5-C6-C7 -127°; C6-C7-S8-C9 138° | 0.00
- 2: C1-C2-C3-O4 136°; C2-C3-O4-C5 167°; C3-O4-C5-C6 -178°; O4-C5-C6-C7 6°; C6-C7-S8-C9 -87° | 0.56
- 3: C1-C2-C3-O4 137°; C2-C3-O4-C5 150°; C3-O4-C5-C6 71°; O4-C5-C6-C7 -123°; C6-C7-S8-C9 -136° | 0.69
- 4: C1-C2-C3-O4 -122°; C2-C3-O4-C5 68°; C3-O4-C5-C6 -171°; O4-C5-C6-C7 24°; C6-C7-S8-C9 -95° | 0.88
- 5: C1-C2-C3-O4 -125°; C2-C3-O4-C5 150°; C3-O4-C5-C6 69°; O4-C5-C6-C7 -121°; C6-C7-S8-C9 -139° | 1.02